Deprotonation enthalpies of CC#Cc1ncn[nH]1, calculated (isolated molecules, 298.15 K, from a machine-learned potential, ±0.5 kcal/mol):

ion formed: atom, deprotonation enthalpy (kcal/mol)
- CC#Cc1ncn[n-]1: N, 340.3